**Computed proton affinities (isolated molecules, 298.15 K, ±0.5 kcal/mol)**

O=C(O)CC(Cl)CC(=O)O:

ion formed               atom  proton affinity (kcal/mol)
O=C(O)CC(Cl)CC(O)=[OH+]  O     205.3

CCC(C)CC(=O)OC:

ion formed          atom  proton affinity (kcal/mol)
CCC(C)CC(=[OH+])OC  O     201.5